Reaction enthalpies from bond strengths, computed (isolated molecules, 298.15 K, bond dissociation enthalpies in kcal/mol, machine-learned potential, ±0.5 kcal/mol)

NCC(Br)CCCl + ClCl (chlorine) → ClCCl (dichloromethane) + NCC(Br)CCl: ΔH -16.0 kcal/mol
  broken: C-C in NCC(Br)CCCl 87.1, Cl-Cl in ClCl (chlorine) 57.8
  formed: C-Cl in ClCCl (dichloromethane) 78.8, C-Cl in NCC(Br)CCl 82.1